# Isomers of C5H10O4S, computed (isolated molecules, 298.15 K, ±1.9 kJ/mol)

isomer,ΔH relative to the lowest isomer listed (kJ/mol)
C[C@@H](OS(C)(=O)=O)[C@H]1CO1,0
COCC(=O)[C@@H](O)[S@](C)=O,25
CS(=O)(=O)CO/C=C\CO,28